Conformers, computed (gas phase, atoms numbered as in the SMILES, hydrogens last, ±0.4 kJ/mol)

**C#CC(=O)C(=O)CC(=O)O**

conformer: shape | ΔE (kJ/mol)
- 1: C2-C3-C5-O6 -17°; C3-C5-C7-C8 -66°; C5-C7-C8-O9 -7°; C7-C8-O10-H14 179° | 0.0
- 2: C2-C3-C5-O6 7°; C3-C5-C7-C8 61°; C5-C7-C8-O9 -159°; C7-C8-O10-H14 179° | 3.5
- 3: C2-C3-C5-O6 1°; C3-C5-C7-C8 -180°; C5-C7-C8-O9 -97°; C7-C8-O10-H14 -177° | 4.2

**C#C[C@H]1C[C@H](COC2(C=C)CCCCCC2)C[C@@H]([N+](=O)[O-])C1**

- 1: C4-C5-C6-O7 -61°; C5-C6-O7-C8 175°; C6-O7-C8-C9 171°; O7-C8-C9-C10 0°; C17-C18-N19-O20 -123°; C2 on C3 equatorial; C6 on C5 axial; N19 on C18 equatorial | 0.0
- 2: C4-C5-C6-O7 62°; C5-C6-O7-C8 -167°; C6-O7-C8-C9 -43°; O7-C8-C9-C10 -88°; C17-C18-N19-O20 56°; C2 on C3 equatorial; C6 on C5 axial; N19 on C18 equatorial | 7.9
- 3: C4-C5-C6-O7 174°; C5-C6-O7-C8 175°; C6-O7-C8-C9 -72°; O7-C8-C9-C10 -19°; C17-C18-N19-O20 -110° | 12.9
- 4: C4-C5-C6-O7 180°; C5-C6-O7-C8 164°; C6-O7-C8-C9 -63°; O7-C8-C9-C10 133°; C17-C18-N19-O20 -114° | 14.0
- 5: C4-C5-C6-O7 -178°; C5-C6-O7-C8 -172°; C6-O7-C8-C9 63°; O7-C8-C9-C10 -133°; C17-C18-N19-O20 77° | 14.4

**C#C[C@H]1C[C@@H](COC2(C=C)CCCCCC2)C[C@@H]([N+](=O)[O-])C1**

- 1: C4-C5-C6-O7 -176°; C5-C6-O7-C8 -166°; C6-O7-C8-C9 67°; O7-C8-C9-C10 -127°; C17-C18-N19-O20 -106°; C2 on C3 equatorial; C6 on C5 equatorial; N19 on C18 equatorial | 0.0
- 2: C4-C5-C6-O7 63°; C5-C6-O7-C8 -173°; C6-O7-C8-C9 66°; O7-C8-C9-C10 -132°; C17-C18-N19-O20 -113°; C2 on C3 equatorial; C6 on C5 equatorial; N19 on C18 equatorial | 0.6
- 3: C4-C5-C6-O7 -60°; C5-C6-O7-C8 -169°; C6-O7-C8-C9 72°; O7-C8-C9-C10 19°; C17-C18-N19-O20 60°; C2 on C3 equatorial; C6 on C5 equatorial; N19 on C18 equatorial | 2.0
- 4: C4-C5-C6-O7 62°; C5-C6-O7-C8 174°; C6-O7-C8-C9 -72°; O7-C8-C9-C10 -20°; C17-C18-N19-O20 -114°; C2 on C3 equatorial; C6 on C5 equatorial; N19 on C18 equatorial | 5.2
- 5: C4-C5-C6-O7 -64°; C5-C6-O7-C8 173°; C6-O7-C8-C9 -74°; O7-C8-C9-C10 -14°; C17-C18-N19-O20 58°; C2 on C3 equatorial; C6 on C5 equatorial; N19 on C18 equatorial | 6.5